## Deprotonation enthalpies of O=CC1CCCCCS1 (calculated, isolated molecules, 298.15 K, machine-learned potential, ±0.5 kcal/mol)

| ion formed | atom | deprotonation enthalpy (kcal/mol) |
| --- | --- | --- |
| O=C[C-]1CCCCCS1 | C | 350.1 |